## Bond dissociation enthalpies, computed (isolated molecules, 298.15 K, ±0.02 eV)

### CC(C)C(C)CCO

{"bond": "C-C", "radicals_formed": "isopropyl radical, C[CH]C + C[CH]CCO", "bond_dissociation_enthalpy_ev": 3.639}
{"bond": "C-C", "radicals_formed": "[CH2]C(C)C(C)C + [CH2]O", "bond_dissociation_enthalpy_ev": 3.703}
{"bond": "C-C", "radicals_formed": "C[CH]C(C)C + [CH2]CO", "bond_dissociation_enthalpy_ev": 3.739}
{"bond": "C-C", "radicals_formed": "CC(C)[CH]CCO + methyl radical, [CH3]", "bond_dissociation_enthalpy_ev": 3.752}
{"bond": "C-C", "radicals_formed": "methyl radical, [CH3] + C[CH]C(C)CCO", "bond_dissociation_enthalpy_ev": 3.773}
{"bond": "C-O", "radicals_formed": "[CH2]CC(C)C(C)C + hydroxyl radical, [OH]", "bond_dissociation_enthalpy_ev": 4.069}
{"bond": "C-H", "radicals_formed": "CC(C)C(C)C[CH]O + hydrogen atom, [H]", "bond_dissociation_enthalpy_ev": 4.098}
{"bond": "C-H", "radicals_formed": "C[C](CCO)C(C)C + hydrogen atom, [H]", "bond_dissociation_enthalpy_ev": 4.141}
{"bond": "C-H", "radicals_formed": "C[C](C)C(C)CCO + hydrogen atom, [H]", "bond_dissociation_enthalpy_ev": 4.145}
{"bond": "C-H", "radicals_formed": "CC(C)C(C)[CH]CO + hydrogen atom, [H]", "bond_dissociation_enthalpy_ev": 4.259}
{"bond": "C-H", "radicals_formed": "[CH2]C(CCO)C(C)C + hydrogen atom, [H]", "bond_dissociation_enthalpy_ev": 4.360}
{"bond": "C-H", "radicals_formed": "[CH2]C(C)C(C)CCO + hydrogen atom, [H]", "bond_dissociation_enthalpy_ev": 4.379}
{"bond": "O-H", "radicals_formed": "CC(C)C(C)CC[O] + hydrogen atom, [H]", "bond_dissociation_enthalpy_ev": 4.537}

### O=[N+]([O-])c1ccc(Br)nc1

{"bond": "C-N", "radicals_formed": "O=[N+][O-] + Brc1cc[c]cn1", "bond_dissociation_enthalpy_ev": 3.107}
{"bond": "C-Br", "radicals_formed": "O=[N+]([O-])c1cc[c]nc1 + bromine atom, [Br]", "bond_dissociation_enthalpy_ev": 3.361}
{"bond": "C-H", "radicals_formed": "O=[N+]([O-])c1[c]nc(Br)cc1 + hydrogen atom, [H]", "bond_dissociation_enthalpy_ev": 4.789}
{"bond": "C-H", "radicals_formed": "O=[N+]([O-])c1c[c]c(Br)nc1 + hydrogen atom, [H]", "bond_dissociation_enthalpy_ev": 4.986}
{"bond": "C-H", "radicals_formed": "O=[N+]([O-])c1[c]cc(Br)nc1 + hydrogen atom, [H]", "bond_dissociation_enthalpy_ev": 5.015}

### O=C(CC1CC1)c1cccc(-c2ccccc2)c1

{"bond": "C-C", "radicals_formed": "O=[C]c1cccc(-c2ccccc2)c1 + [CH2]C1CC1", "bond_dissociation_enthalpy_ev": 3.506}
{"bond": "C-H", "radicals_formed": "O=C([CH]C1CC1)c1cccc(-c2ccccc2)c1 + hydrogen atom, [H]", "bond_dissociation_enthalpy_ev": 3.795}
{"bond": "C-C", "radicals_formed": "[CH2]C(=O)c1cccc(-c2ccccc2)c1 + [CH]1CC1", "bond_dissociation_enthalpy_ev": 4.011}
{"bond": "C-C", "radicals_formed": "O=[C]CC1CC1 + [c]1cccc(-c2ccccc2)c1", "bond_dissociation_enthalpy_ev": 4.229}
{"bond": "C-H", "radicals_formed": "O=C(C[C]1CC1)c1cccc(-c2ccccc2)c1 + hydrogen atom, [H]", "bond_dissociation_enthalpy_ev": 4.595}
{"bond": "C-H", "radicals_formed": "O=C(CC1[CH]C1)c1cccc(-c2ccccc2)c1 + hydrogen atom, [H]", "bond_dissociation_enthalpy_ev": 4.704}
{"bond": "C-H", "radicals_formed": "O=C(CC1CC1)c1[c]c(-c2ccccc2)ccc1 + hydrogen atom, [H]", "bond_dissociation_enthalpy_ev": 4.821}
{"bond": "C-H", "radicals_formed": "O=C(CC1CC1)c1[c]ccc(-c2ccccc2)c1 + hydrogen atom, [H]", "bond_dissociation_enthalpy_ev": 4.845}
{"bond": "C-H", "radicals_formed": "O=C(CC1CC1)c1cccc(-c2[c]cccc2)c1 + hydrogen atom, [H]", "bond_dissociation_enthalpy_ev": 4.866}
{"bond": "C-H", "radicals_formed": "O=C(CC1CC1)c1cc[c]c(-c2ccccc2)c1 + hydrogen atom, [H]", "bond_dissociation_enthalpy_ev": 4.874}
{"bond": "C-H", "radicals_formed": "O=C(CC1CC1)c1c[c]cc(-c2ccccc2)c1 + hydrogen atom, [H]", "bond_dissociation_enthalpy_ev": 4.874}
{"bond": "C-H", "radicals_formed": "O=C(CC1CC1)c1cccc(-c2c[c]ccc2)c1 + hydrogen atom, [H]", "bond_dissociation_enthalpy_ev": 4.876}
{"bond": "C-H", "radicals_formed": "O=C(CC1CC1)c1cccc(-c2cc[c]cc2)c1 + hydrogen atom, [H]", "bond_dissociation_enthalpy_ev": 4.890}
{"bond": "C-C", "radicals_formed": "O=C(CC1CC1)c1c[c]ccc1 + phenyl radical, [c]1ccccc1", "bond_dissociation_enthalpy_ev": 5.108}

### NC(O)CCF

{"bond": "C-N", "radicals_formed": "amino radical, [NH2] + O[CH]CCF", "bond_dissociation_enthalpy_ev": 3.806}
{"bond": "C-C", "radicals_formed": "N[CH]O + [CH2]CF", "bond_dissociation_enthalpy_ev": 3.821}
{"bond": "C-C", "radicals_formed": "[CH2]C(N)O + [CH2]F", "bond_dissociation_enthalpy_ev": 4.045}
{"bond": "C-H", "radicals_formed": "N[C](O)CCF + hydrogen atom, [H]", "bond_dissociation_enthalpy_ev": 4.062}
{"bond": "C-O", "radicals_formed": "N[CH]CCF + hydroxyl radical, [OH]", "bond_dissociation_enthalpy_ev": 4.066}
{"bond": "C-H", "radicals_formed": "NC(O)C[CH]F + hydrogen atom, [H]", "bond_dissociation_enthalpy_ev": 4.331}
{"bond": "C-H", "radicals_formed": "NC(O)[CH]CF + hydrogen atom, [H]", "bond_dissociation_enthalpy_ev": 4.386}
{"bond": "N-H", "radicals_formed": "[NH]C(O)CCF + hydrogen atom, [H]", "bond_dissociation_enthalpy_ev": 4.430}
{"bond": "O-H", "radicals_formed": "NC([O])CCF + hydrogen atom, [H]", "bond_dissociation_enthalpy_ev": 4.622}
{"bond": "C-F", "radicals_formed": "[CH2]CC(N)O + fluorine atom, [F]", "bond_dissociation_enthalpy_ev": 4.929}